Reaction enthalpies from bond strengths (calculated, gas phase, 298.15 K, bond dissociation enthalpies in kcal/mol, machine-learned potential, ±0.5 kcal/mol):

C[SiH2]c1ccc(F)cc1 + F -> FF + C[SiH2]c1ccccc1: ΔH 112.2 kcal/mol
  broken: F-C in C[SiH2]c1ccc(F)cc1 126.6, F-H in F 136.3
  formed: F-F in FF 38.3, C-H in C[SiH2]c1ccccc1 112.4

C[Si](C)(C)C[SiH2]F + CCl -> C + C[Si](C)(C)C(Cl)[SiH2]F: ΔH -0.8 kcal/mol
  broken: H-C in C[Si](C)(C)C[SiH2]F 100.1, C-Cl in CCl 83.6
  formed: H-C in C 104.7, C-Cl in C[Si](C)(C)C(Cl)[SiH2]F 79.8